**Reaction energies (calculated, isolated molecules, 298.15 K, machine-learned potential, ±0.03 eV)**

{"reaction": "O=C1C=C(C2(Cl)CCC2)C(=O)O1 + hydrogen chloride (Cl) = O=C1C=C(C2CCC2)C(=O)O1 + chlorine (ClCl)", "reaction_enthalpy_ev": 1.308, "gibbs_energy_of_reaction_ev": 1.265, "log10_k": -21.4}
{"reaction": "O=C1OC(=O)C(C2CCC2)C1Cl = O=C1C=C(C2CCC2)C(=O)O1 + hydrogen chloride (Cl)", "reaction_enthalpy_ev": 0.219, "gibbs_energy_of_reaction_ev": -0.242, "log10_k": 4.1}
{"reaction": "CCC(C)C1=CC(=O)OC1=O = O=C1C=C(C2CCC2)C(=O)O1 + hydrogen ([H][H])", "reaction_enthalpy_ev": 1.529, "gibbs_energy_of_reaction_ev": 1.217, "log10_k": -20.6}
{"reaction": "O=C1OC(=O)C(C2CCC2)C1O = O=C1C=C(C2CCC2)C(=O)O1 + water (O)", "reaction_enthalpy_ev": 0.175, "gibbs_energy_of_reaction_ev": -0.309, "log10_k": 5.2}
{"reaction": "O=C1CC(Cl)(CCl)C(=O)O1 = O=C1C=C(CCl)C(=O)O1 + hydrogen chloride (Cl)", "reaction_enthalpy_ev": 0.403, "gibbs_energy_of_reaction_ev": -0.085, "log10_k": 1.4}
{"reaction": "O=C1OC(=O)C(CCl)C1Cl = O=C1C=C(CCl)C(=O)O1 + hydrogen chloride (Cl)", "reaction_enthalpy_ev": 0.311, "gibbs_energy_of_reaction_ev": -0.172, "log10_k": 2.9}
{"reaction": "O=C1C=C(C(Cl)Cl)C(=O)O1 + hydrogen chloride (Cl) = O=C1C=C(CCl)C(=O)O1 + chlorine (ClCl)", "reaction_enthalpy_ev": 0.997, "gibbs_energy_of_reaction_ev": 0.961, "log10_k": -16.2}
{"reaction": "O=C1C=C(CO)C(=O)O1 + hydrogen chloride (Cl) = O=C1C=C(CCl)C(=O)O1 + water (O)", "reaction_enthalpy_ev": -0.185, "gibbs_energy_of_reaction_ev": -0.206, "log10_k": 3.5}
{"reaction": "O=C1CC(Br)(CO)C(=O)O1 = O=C1C=C(CO)C(=O)O1 + hydrogen bromide (Br)", "reaction_enthalpy_ev": 0.571, "gibbs_energy_of_reaction_ev": 0.080, "log10_k": -1.3}
{"reaction": "O=C1CC(O)(CO)C(=O)O1 = O=C1C=C(CO)C(=O)O1 + water (O)", "reaction_enthalpy_ev": 0.436, "gibbs_energy_of_reaction_ev": -0.092, "log10_k": 1.6}
{"reaction": "O=C1OC(=O)C(CO)C1Cl = O=C1C=C(CO)C(=O)O1 + hydrogen chloride (Cl)", "reaction_enthalpy_ev": 0.323, "gibbs_energy_of_reaction_ev": -0.147, "log10_k": 2.5}
{"reaction": "O=C1CC(CO)C(=O)O1 = O=C1C=C(CO)C(=O)O1 + hydrogen ([H][H])", "reaction_enthalpy_ev": 1.202, "gibbs_energy_of_reaction_ev": 0.802, "log10_k": -13.6}
{"reaction": "O=C1OC(=O)C(Cc2ccccc2)C1O = O=C1C=C(Cc2ccccc2)C(=O)O1 + water (O)", "reaction_enthalpy_ev": 0.219, "gibbs_energy_of_reaction_ev": -0.284, "log10_k": 4.8}
{"reaction": "O=C1CC(Br)(Cc2ccccc2)C(=O)O1 = O=C1C=C(Cc2ccccc2)C(=O)O1 + hydrogen bromide (Br)", "reaction_enthalpy_ev": 0.477, "gibbs_energy_of_reaction_ev": -0.023, "log10_k": 0.4}
{"reaction": "O=C1C=C(Cc2ccc([N+](=O)[O-])cc2)C(=O)O1 + water (O) = O=C1C=C(Cc2ccccc2)C(=O)O1 + nitric acid (O[N+](=O)[O-])", "reaction_enthalpy_ev": 1.267, "gibbs_energy_of_reaction_ev": 1.194, "log10_k": -20.2}
{"reaction": "O=C1OC(=O)C(Br)(Cc2ccccc2)C1Br = O=C1C=C(Cc2ccccc2)C(=O)O1 + bromine (BrBr)", "reaction_enthalpy_ev": 0.711, "gibbs_energy_of_reaction_ev": 0.175, "log10_k": -3.0}